**Interaction energies (calculated, gas phase, molecules kept rigid in the shapes that they have in contact, zero with the same shapes far apart, from a machine-learned potential, ±0.004 eV)**

**CC(C)=S and C=C (ethylene), S···C**

distance (Å): interaction energy (eV)
- 3.54: -0.075
- 3.74: -0.111
- 3.94: -0.119
- 4.14: -0.114
- 4.34: -0.102
- 4.64: -0.082
- 4.94: -0.063
- 5.44: -0.039
- 5.94: -0.024
- 6.94: -0.010
- 7.94: -0.005
- 9.94: -0.001

**CC1CC1 and Cl (hydrogen chloride), C···Cl**

- 3.16: -0.056
- 3.36: -0.137
- 3.56: -0.155
- 3.76: -0.146
- 3.96: -0.126
- 4.26: -0.093
- 4.56: -0.066
- 5.06: -0.037
- 5.56: -0.021
- 6.56: -0.008
- 7.56: -0.003
- 9.56: -0.001

**NC(=O)CCO and S (hydrogen sulfide), O···S**

- 3.00: -0.099
- 3.20: -0.191
- 3.40: -0.212
- 3.60: -0.201
- 3.80: -0.177
- 4.10: -0.137
- 4.40: -0.103
- 4.90: -0.064
- 5.40: -0.041
- 6.40: -0.019
- 7.40: -0.010
- 9.40: -0.004